Effects of one substituent, computed (isolated molecules, 298.15 K, ±2 kJ/mol):

**Bond dissociation enthalpy**

substituent: molecule | product | bond dissociation enthalpy (kJ/mol)
amino: CC(C)c1ccc(N)[nH]1 | CC(C)c1[c]cc(N)[nH]1 + [H] | 496
methylthio: CSc1ccc(C(C)C)[nH]1 | CSc1c[c]c(C(C)C)[nH]1 + [H] | 497
isopropyl: CC(C)c1ccc(C(C)C)[nH]1 | CC(C)c1[c]cc(C(C)C)[nH]1 + [H] | 497
ethyl: CCc1ccc(C(C)C)[nH]1 | CCc1c[c]c(C(C)C)[nH]1 + [H] | 497
methoxy: COc1ccc(C(C)C)[nH]1 | COc1c[c]c(C(C)C)[nH]1 + [H] | 498
fluoro: CC(C)c1ccc(F)[nH]1 | CC(C)c1[c]cc(F)[nH]1 + [H] | 499
chloro: CC(C)c1ccc(Cl)[nH]1 | CC(C)c1[c]cc(Cl)[nH]1 + [H] | 499
methylsulfonyl: CC(C)c1ccc(S(C)(=O)=O)[nH]1 | CC(C)c1[c]cc(S(C)(=O)=O)[nH]1 + [H] | 499

**Deprotonation enthalpy**

substituent: molecule | product | deprotonation enthalpy (kJ/mol)
formyl: C#CCC(=O)CC(=O)C=O | C#CCC(=O)[CH-]C(=O)C=O | 1361
hydroxy: C#CCC(=O)CC(=O)O | C#CCC(=O)[CH-]C(=O)O | 1372
4-chlorophenyl: C#CCC(=O)CC(=O)c1ccc(Cl)cc1 | C#CCC(=O)[CH-]C(=O)c1ccc(Cl)cc1 | 1382
fluoromethyl: C#CCC(=O)CC(=O)CF | C#CCC(=O)[CH-]C(=O)CF | 1386
H: C#CCC(=O)CC=O | C#CCC(=O)[CH-]C=O | 1397
allyl: C#CCC(=O)CC(=O)CC=C | C#CCC(=O)[CH-]C(=O)CC=C | 1407

**Proton affinity**

substituent: molecule | product | proton affinity (kJ/mol)
nitro: NCc1nc([N+](=O)[O-])c[nH]1 | NCc1[nH]cc([N+](=O)[O-])[nH+]1 | 911
mercapto: NCc1nc(S)c[nH]1 | NCc1[nH]cc(S)[nH+]1 | 967
methoxycarbonyl: COC(=O)c1c[nH]c(CN)n1 | COC(=O)c1c[nH]c(CN)[nH+]1 | 974
H: NCc1ncc[nH]1 | NCc1[nH]cc[nH+]1 | 976
methylthio: CSc1c[nH]c(CN)n1 | CSc1c[nH]c(CN)[nH+]1 | 976
vinyl: C=Cc1c[nH]c(CN)n1 | C=Cc1c[nH]c(CN)[nH+]1 | 979
acetamido: CC(=O)Nc1c[nH]c(CN)n1 | CC(=O)Nc1c[nH]c(CN)[nH+]1 | 985
methyl: Cc1c[nH]c(CN)n1 | Cc1c[nH]c(CN)[nH+]1 | 989